Calculated enthalpies of isomers (gas phase, 298.15 K)

C5H12N2OS (±1.7 kJ/mol)

isomer	relative enthalpy (kJ/mol)
CC[C@H](N)C(=O)NCS	0
CCCNC(=O)[C@H](N)S	2
CSCNC(=O)[C@H](C)N	4
CCNC(=O)[C@H](N)SC	7
NCN1CCO[C@H](S)C1	119
CSN1CCO[C@H](N)C1	123
NC[C@H]1CN(S)CCO1	142
CS[C@H]1CN(N)CCO1	196

C15H26N2O3 (±4 kJ/mol)

isomer	relative enthalpy (kJ/mol)
O=C(OC1CCCCC1)[C@]12CCCO[C@@H]1NCNCC2	0
CCO[C@H]1CN(C)C[C@H]1C(=O)N[C@@H]1[C@@H]2CC[C@@H]2C[C@H]1O	94

C12H15F (±1 kJ/mol)

isomer	relative enthalpy (kJ/mol)
CC(C)(C)/C=C/c1ccc(F)cc1	0
CC(C)(C)/C=C\c1ccc(F)cc1	24

C13H19F3N2OS (±4 kJ/mol)

isomer	relative enthalpy (kJ/mol)
FC(F)(F)O[C@H]1CCC[C@@H](S)CC[C@@H]1Nc1cc[nH]c1	0
FC(F)(F)COc1ccn(CCC[C@H]2CCCCS2)n1	6